Computed enthalpies of isomers (gas phase, 298.15 K, machine-learned potential, ±0.9 kJ/mol)

C7H12N2O2:

isomer: relative enthalpy (kJ/mol)
CC(=O)NC/C=C\C(=O)CN: 0.0
CC(=O)NC/C=C/C(=O)CN: 0.6

C17H28OS:

C(=C/[C@H]1C[C@H]2CCCC[C@@H]2CCS1)/[C@@H]1CCCOC1: 0.0
C(=C\[C@H]1C[C@H]2CCCC[C@H]2CCS1)/[C@H]1CCCOC1: 1.6
C(=C/[C@H]1C[C@@H]2CCCC[C@@H]2CCS1)/[C@H]1CCCOC1: 17.6
C(=C/[C@H]1C[C@H]2CCCC[C@@H]2CCS1)/[C@H]1CCCOC1: 23.0

C4H3ClF3N:

FC(F)(F)/C=C/C=N/Cl: 0.0
FC(F)(F)/C=C/C=N\Cl: 5.6
FC(F)(F)/C=C\C=N\Cl: 9.6
FC(F)(F)/C=C\C=N/Cl: 16.3